Geometry and vibrations of CC(C)(C)C/C=C\C#N, C8H13N, calculated (gas phase, Å, at the energy minimum):

22
CC(C)(C)C/C=C\C#N
H 1.352 0.682 -1.250
C -1.388 -0.270 0.614
C 1.664 0.053 0.740
H -1.682 0.741 0.898
H 0.594 -1.686 -1.842
H -2.123 -0.164 -2.017
C 1.052 1.693 2.417
C 0.775 0.603 -0.324
H -0.892 -0.729 1.470
H 0.454 1.610 -0.051
H -0.974 -2.249 -1.261
C 1.790 0.549 1.978
N 0.449 2.615 2.778
H -2.292 -0.842 0.403
C -0.479 -0.250 -0.612
H -1.506 1.420 -1.539
H 2.255 -0.822 0.498
H 2.454 0.099 2.701
C -0.087 -1.677 -0.989
H -0.591 0.420 -2.673
C -1.218 0.396 -1.780
H 0.396 -2.193 -0.159

Vibrational wavenumbers, cm⁻¹: 36, 63, 151, 171, 231, 274, 280, 292, 324, 347, 374, 406, 429, 446, 574, 658, 729, 790, 909, 915, 946, 953, 959, 963, 1000, 1026, 1060, 1093, 1192, 1239, 1260, 1280, 1327, 1344, 1404, 1406, 1424, 1432, 1486, 1487, 1492, 1494, 1513, 1515, 1524, 1672, 2273, 3024, 3026, 3027, 3032, 3082, 3100, 3104, 3104, 3105, 3110, 3110, 3173, 3208
Zero-point energy: 5.230 eV
Entropy at 298.15 K (vibrations below 60 cm^-1 counted as 60): 413.6 J/(mol K)
Rotational constants (GHz): 2.774, 0.985, 0.875